Electron affinities of radicals (calculated, isolated molecules, 298.15 K, ±2 kJ/mol)

radical: anion, electron affinity (kJ/mol)
- CCC1CN([S])CCO1: CCC1CN([S-])CCO1, 142